Calculated conformers (isolated molecules, atoms numbered as in the SMILES, hydrogens last, from a machine-learned potential, ±0.1 kcal/mol)

COC(C)(C)[C@@]1(C(C)=O)[C@]2(O)CNS[C@@H]2[C@@]1(C)OC

| conformer | shape | energy above the lowest (kcal/mol) |
| --- | --- | --- |
| 1 | C1-O2-C3-C4 -35°; O2-C3-C6-C7 -171°; C3-C6-C7-C8 93°; C6-C10-O11-H32 48°; C15-C16-O18-C19 -66°; hydrogen bond O11-H···O2 1.87 Å | 0.00 |
| 2 | C1-O2-C3-C4 -40°; O2-C3-C6-C7 -168°; C3-C6-C7-C8 -81°; C6-C10-O11-H32 49°; C15-C16-O18-C19 -157°; hydrogen bond O11-H···O2 1.86 Å | 4.46 |
| 3 | C1-O2-C3-C4 -79°; O2-C3-C6-C7 60°; C3-C6-C7-C8 -78°; C6-C10-O11-H32 -86°; C15-C16-O18-C19 -67° | 5.19 |
| 4 | C1-O2-C3-C4 -68°; O2-C3-C6-C7 64°; C3-C6-C7-C8 -75°; C6-C10-O11-H32 -178°; C15-C16-O18-C19 -170° | 7.30 |

C=C[C@@H]1C[C@@H](Cl)CCC1=O

| conformer | shape | energy above the lowest (kcal/mol) |
| --- | --- | --- |
| 1 | C1-C2-C3-C4 -109° | 0.00 |
| 2 | C1-C2-C3-C4 -3° | 1.39 |
| 3 | C1-C2-C3-C4 -124° | 1.75 |
| 4 | C1-C2-C3-C4 55° | 2.75 |
| 5 | C1-C2-C3-C4 -9° | 4.19 |